**Effects of one substituent (calculated, gas phase, 298.15 K, ±2 kJ/mol)**

Loss of hydrogen from the alcohol:

substituent	molecule	product	reaction enthalpy (kJ/mol)
benzyl	CC(CO)CCc1ccccc1	CC(C=O)CCc1ccccc1 + [H][H]	68
H	CC(C)CO	CC(C)C=O + [H][H]	70
chloro	CC(CO)CCl	CC(C=O)CCl + [H][H]	77
carboxymethyl	CC(CO)CCC(=O)O	CC(C=O)CCC(=O)O + [H][H]	77
methylthio	CSCC(C)CO	CSCC(C)C=O + [H][H]	78

Proton affinity:

substituent	molecule	product	proton affinity (kJ/mol)
trifluoromethyl	CC(C)(C)COCC(F)(F)F	CC(C)(C)C[OH+]CC(F)(F)F	782
4-(trifluoromethyl)phenyl	CC(C)(C)COCc1ccc(C(F)(F)F)cc1	CC(C)(C)C[OH+]Cc1ccc(C(F)(F)F)cc1	829
methylthio	CSCOCC(C)(C)C	CSC[OH+]CC(C)(C)C	832
propynyl	CC#CCOCC(C)(C)C	CC#CC[OH+]CC(C)(C)C	841
acetoxy	CC(=O)OCOCC(C)(C)C	CC(=O)OC[OH+]CC(C)(C)C	842

substituent	molecule	product	proton affinity (kJ/mol)
trifluoromethyl	NC(C(=O)NCF)C(F)(F)F	[NH3+]C(C(=O)NCF)C(F)(F)F	858
bromo	NC(Br)C(=O)NCF	[NH3+]C(Br)C(=O)NCF	863
methylthio	CSC(N)C(=O)NCF	CSC([NH3+])C(=O)NCF	908
hydroxymethyl	NC(CO)C(=O)NCF	[NH3+]C(CO)C(=O)NCF	911
dimethylamino	CN(C)C(N)C(=O)NCF	CN(C)C([NH3+])C(=O)NCF	924